Computed bond dissociation enthalpy by substituent (gas phase, 298.15 K, from a machine-learned potential, ±2 kJ/mol)

substituent: molecule; product; bond dissociation enthalpy (kJ/mol)
vinyl: C=CCCCCCS; [CH2]C=C + [CH2]CCCS; 312
phenyl: SCCCCCc1ccccc1; [CH2]CCCS + [CH2]c1ccccc1; 323
ethynyl: C#CCCCCCS; C#C[CH2] + [CH2]CCCS; 329
dimethylamino: CN(C)CCCCCS; [CH2]N(C)C + [CH2]CCCS; 338
methylthio: CSCCCCCS; [CH2]SC + [CH2]CCCS; 340
amino: NCCCCCS; [CH2]N + [CH2]CCCS; 341
formyl: O=CCCCCCS; [CH2]C=O + [CH2]CCCS; 344
mercapto: SCCCCCS; [CH2]S + [CH2]CCCS; 347
cyano: N#CCCCCCS; [CH2]C#N + [CH2]CCCS; 349
acetamido: CC(=O)NCCCCCS; [CH2]NC(C)=O + [CH2]CCCS; 352
acetyl: CC(=O)CCCCCS; [CH2]C(C)=O + [CH2]CCCS; 356
carboxy: O=C(O)CCCCCS; [CH2]C(=O)O + [CH2]CCCS; 359
hydroxy: OCCCCCS; [CH2]O + [CH2]CCCS; 360
cyclopropyl: SCCCCCC1CC1; [CH2]CCCS + [CH2]C1CC1; 360
carbamoyl: NC(=O)CCCCCS; [CH2]C(N)=O + [CH2]CCCS; 361
methoxy: COCCCCCS; [CH2]OC + [CH2]CCCS; 362
methoxycarbonyl: COC(=O)CCCCCS; [CH2]C(=O)OC + [CH2]CCCS; 364
methyl: CCCCCCS; [CH2]C + [CH2]CCCS; 370
isopropyl: CC(C)CCCCCS; [CH2]C(C)C + [CH2]CCCS; 370
chloro: SCCCCCCl; [CH2]CCCS + [CH2]Cl; 370
ethyl: CCCCCCCS; [CH2]CC + [CH2]CCCS; 371
tert-butyl: CC(C)(C)CCCCCS; [CH2]C(C)(C)C + [CH2]CCCS; 371
aminomethyl: NCCCCCCS; [CH2]CN + [CH2]CCCS; 372
hydroxymethyl: OCCCCCCS; [CH2]CO + [CH2]CCCS; 373
H: CCCCCS; [CH3] + [CH2]CCCS; 374
benzyl: SCCCCCCc1ccccc1; [CH2]CCCS + [CH2]Cc1ccccc1; 375
bromo: SCCCCCBr; [CH2]CCCS + [CH2]Br; 375
acetoxy: CC(=O)OCCCCCS; [CH2]OC(C)=O + [CH2]CCCS; 378
nitro: O=[N+]([O-])CCCCCS; [CH2][N+](=O)[O-] + [CH2]CCCS; 380
fluoro: FCCCCCS; [CH2]F + [CH2]CCCS; 384
methylsulfonyl: CS(=O)(=O)CCCCCS; [CH2]S(C)(=O)=O + [CH2]CCCS; 387
trifluoromethyl: FC(F)(F)CCCCCS; [CH2]C(F)(F)F + [CH2]CCCS; 389